Computed enthalpies of isomers (isolated molecules, 298.15 K, from a machine-learned potential, ±0.2 kcal/mol):

**C10H12O2**

isomer: enthalpy above the lowest of these (kcal/mol)
- C=CCCOC(=O)/C=C\C#CC: 2.4
- C=CCCOC(=O)/C=C/C#CC: 0.0

**C12H14O**

- C[C@@H](C=O)/C=C/Cc1ccccc1: 0.0
- C[C@@H](C=O)/C=C\Cc1ccccc1: 1.3

**C8H18NP**

- CP(C)/C=N\CC(C)(C)C: 2.6
- CP(C)/C=N/CC(C)(C)C: 0.0